# Bond dissociation enthalpies of O=CC(C=Cc1ccncc1)C1CC1, computed (gas phase, 298.15 K, from a machine-learned potential, ±2 kJ/mol)

{"bond": "C-C", "radicals_formed": "formyl radical, [CH]=O + [CH](C=Cc1ccncc1)C1CC1", "bond_dissociation_enthalpy_kj_per_mol": 253}
{"bond": "C-H", "radicals_formed": "O=C[C](C=Cc1ccncc1)C1CC1 + hydrogen atom, [H]", "bond_dissociation_enthalpy_kj_per_mol": 312}
{"bond": "C-C", "radicals_formed": "O=C[CH]C=Cc1ccncc1 + [CH]1CC1", "bond_dissociation_enthalpy_kj_per_mol": 312}
{"bond": "C-C", "radicals_formed": "O=C[CH]C1CC1 + [CH]=Cc1ccncc1", "bond_dissociation_enthalpy_kj_per_mol": 365}
{"bond": "C-H", "radicals_formed": "O=[C]C(C=Cc1ccncc1)C1CC1 + hydrogen atom, [H]", "bond_dissociation_enthalpy_kj_per_mol": 373}
{"bond": "C-H", "radicals_formed": "O=CC(C=[C]c1ccncc1)C1CC1 + hydrogen atom, [H]", "bond_dissociation_enthalpy_kj_per_mol": 434}
{"bond": "C-H", "radicals_formed": "O=CC(C=Cc1ccncc1)[C]1CC1 + hydrogen atom, [H]", "bond_dissociation_enthalpy_kj_per_mol": 447}
{"bond": "C-H", "radicals_formed": "O=CC(C=Cc1c[c]ncc1)C1CC1 + hydrogen atom, [H]", "bond_dissociation_enthalpy_kj_per_mol": 450}
{"bond": "C-H", "radicals_formed": "O=CC(C=Cc1ccncc1)C1[CH]C1 + hydrogen atom, [H]", "bond_dissociation_enthalpy_kj_per_mol": 457}
{"bond": "C-H", "radicals_formed": "O=CC([C]=Cc1ccncc1)C1CC1 + hydrogen atom, [H]", "bond_dissociation_enthalpy_kj_per_mol": 458}
{"bond": "C-H", "radicals_formed": "O=CC(C=Cc1[c]cncc1)C1CC1 + hydrogen atom, [H]", "bond_dissociation_enthalpy_kj_per_mol": 472}
{"bond": "C-C", "radicals_formed": "[CH]=CC(C=O)C1CC1 + [c]1ccncc1", "bond_dissociation_enthalpy_kj_per_mol": 488}